A distorted molecule: calculated forces (eV/Å, ±0.009) and positions (Å); atoms in the order of the SMILES, hydrogens last

# COS(=O)(=O)c1cccc(O)c1

Energy above the relaxed shape: 0.27 eV

{"atoms": ["C", "O", "S", "O", "O", "C", "C", "C", "C", "C", "O", "C", "H", "H", "H", "H", "H", "H", "H", "H"],
 "forces": [[0.7, 0.2, 1.26], [0.65, -0.66, -0.03], [-3.1, -0.85, -2.52], [2.08, 1.11, 0.67], [0.1, 0.83, 1.29], [-0.15, -0.52, 0.46], [-0.35, -1.2, -0.08], [0.16, 0.4, 0.31], [0.66, -0.16, -1.83], [-1.07, 0.0, 0.27], [0.02, -0.62, -0.5], [0.87, 0.87, 0.86], [0.0, -0.5, -0.79], [-0.19, -0.46, 0.19], [-0.31, 0.72, -0.43], [0.3, 0.82, -0.08], [-0.04, 0.03, -0.14], [-0.34, -0.25, 0.88], [0.14, 0.48, 0.7], [-0.1, -0.21, -0.48]],
 "positions": [[1.21, -1.48, 2.1], [-0.13, -1.88, 1.81], [-1.15, -0.75, 1.57], [-2.42, -1.44, 1.37], [-0.97, 0.28, 2.52], [-0.68, -0.06, 0.0], [-0.93, -0.79, -1.16], [-0.52, -0.26, -2.37], [0.11, 0.99, -2.4], [0.4, 1.69, -1.25], [0.99, 2.92, -1.36], [-0.07, 1.17, -0.04], [1.22, -0.85, 3.02], [1.66, -0.9, 1.27], [1.76, -2.42, 2.32], [-1.41, -1.78, -1.08], [-0.69, -0.81, -3.28], [0.45, 1.39, -3.38], [1.02, 3.29, -0.49], [0.09, 1.71, 0.9]]}